Computed bonds broken and formed (isolated molecules, 298.15 K, bond dissociation enthalpies in kJ/mol, ±2 kJ/mol)

C=CCCC(C)Br + S (hydrogen sulfide) -> CC(S)Br + C=CCC (1-butene); broken C-C in C=CCCC(C)Br 376.5, S-H in S (hydrogen sulfide) 380.5; formed C-S in CC(S)Br 299.7, C-H in C=CCC (1-butene) 425.1; ΔH 757.0 - 724.8 = 32.2 kJ/mol

C=C(c1ccc(OC)cc1)C1CC1 + BrBr (bromine) -> BrC1CC1 (bromocyclopropane) + C=C(Br)c1ccc(OC)cc1; broken C-C in C=C(c1ccc(OC)cc1)C1CC1 427.1, Br-Br in BrBr (bromine) 192.5; formed C-Br in BrC1CC1 (bromocyclopropane) 324.3, C-Br in C=C(Br)c1ccc(OC)cc1 305.7; ΔH 619.6 - 630.0 = -10.4 kJ/mol